A distorted molecule, calculated positions (Å), relaxed positions (Å), forces (kJ/mol/Å, ±0.9) and work on the way back, half of force times distance (kJ/mol). Atoms in the order of the SMILES, hydrogens last

## C=C/C=C(/C(=O)CO)c1ccc(N)cc1

| atom | x (Å) | y (Å) | z (Å) | x0 (Å) | y0 (Å) | z0 (Å) | Fx (kJ/mol/Å) | Fy (kJ/mol/Å) | Fz (kJ/mol/Å) | work (kJ/mol) |
| --- | --- | --- | --- | --- | --- | --- | --- | --- | --- | --- |
| C1 | -1.349 | -1.488 | 3.687 | -1.349 | -1.488 | 3.687 | 0.5 | -0.8 | 0.6 | 0.0 |
| C2 | -0.980 | -0.965 | 2.509 | -0.980 | -0.965 | 2.509 | -0.1 | -0.4 | -0.9 | 0.0 |
| C3 | 0.395 | -0.623 | 2.216 | 0.395 | -0.623 | 2.216 | 0.3 | 0.4 | 0.7 | 0.0 |
| C4 | 0.846 | -0.127 | 1.044 | 0.846 | -0.127 | 1.044 | 3.1 | -0.2 | 4.4 | 0.0 |
| C5 | 2.301 | 0.166 | 0.938 | 2.301 | 0.166 | 0.938 | 3.9 | 1.2 | -1.6 | 0.0 |
| O6 | 3.058 | 0.109 | 1.891 | 3.058 | 0.109 | 1.891 | -4.9 | -0.4 | -1.7 | 0.0 |
| C7 | 2.871 | 0.513 | -0.421 | 2.871 | 0.513 | -0.421 | 2.2 | 1.0 | 0.9 | 0.0 |
| O8 | 4.253 | 0.705 | -0.346 | 4.253 | 0.705 | -0.346 | -4.8 | -0.7 | -3.8 | 0.0 |
| C9 | -0.027 | 0.085 | -0.137 | -0.027 | 0.085 | -0.137 | 3.3 | 1.7 | 9.0 | 0.0 |
| C10 | -0.589 | -0.997 | -0.815 | -0.589 | -0.997 | -0.815 | 82.9 | -173.3 | 105.8 | 0.0 |
| C11 | -1.417 | -0.809 | -1.912 | -1.417 | -0.809 | -1.912 | 224.6 | -759.3 | 331.4 | 0.0 |
| C12 | -1.475 | 0.421 | -2.024 | -1.710 | 0.480 | -2.365 | -960.1 | 225.5 | -1221.8 | 327.8 |
| N13 | -2.493 | 0.673 | -3.501 | -2.493 | 0.673 | -3.501 | 221.3 | -39.8 | 131.9 | 0.0 |
| C14 | -1.151 | 1.568 | -1.692 | -1.151 | 1.568 | -1.692 | 378.4 | 614.2 | 460.3 | 0.0 |
| C15 | -0.324 | 1.370 | -0.597 | -0.324 | 1.370 | -0.597 | 113.7 | 124.6 | 134.7 | 0.0 |
| H16 | -0.620 | -1.680 | 4.463 | -0.620 | -1.680 | 4.463 | -1.0 | 0.4 | -0.8 | 0.0 |
| H17 | -2.379 | -1.734 | 3.895 | -2.379 | -1.734 | 3.895 | 0.4 | 0.5 | 0.3 | 0.0 |
| H18 | -1.721 | -0.782 | 1.741 | -1.721 | -0.782 | 1.741 | -1.2 | 0.0 | 1.1 | 0.0 |
| H19 | 1.126 | -0.768 | 3.005 | 1.126 | -0.768 | 3.005 | -1.1 | 0.5 | -2.6 | 0.0 |
| H20 | 2.620 | -0.298 | -1.114 | 2.620 | -0.298 | -1.114 | 0.6 | 0.3 | -0.4 | 0.0 |
| H21 | 2.373 | 1.412 | -0.798 | 2.373 | 1.412 | -0.798 | 1.9 | -0.8 | 0.8 | 0.0 |
| H22 | 4.481 | 0.555 | 0.582 | 4.481 | 0.555 | 0.582 | 1.2 | 0.2 | 2.7 | 0.0 |
| H23 | -0.373 | -2.002 | -0.477 | -0.373 | -2.002 | -0.477 | 14.7 | -2.9 | 17.6 | 0.0 |
| H24 | -1.834 | -1.664 | -2.428 | -1.834 | -1.664 | -2.428 | -16.5 | 64.7 | -23.8 | 0.0 |
| H25 | -3.131 | -0.077 | -3.706 | -3.131 | -0.077 | -3.706 | -24.6 | -11.4 | 36.2 | 0.0 |
| H26 | -2.942 | 1.571 | -3.554 | -2.942 | 1.571 | -3.554 | -23.6 | 12.6 | 37.7 | 0.0 |
| H27 | -1.369 | 2.574 | -2.027 | -1.369 | 2.574 | -2.027 | -29.8 | -53.7 | -36.2 | 0.0 |
| H28 | 0.086 | 2.229 | -0.081 | 0.086 | 2.229 | -0.081 | 14.9 | -3.6 | 17.6 | 0.0 |

Sum of the work: 327.8 kJ/mol. Energy above the relaxed shape: 407.7 kJ/mol